## Calculated bonds broken and formed (isolated molecules, 298.15 K, bond dissociation enthalpies in kcal/mol, ±0.5 kcal/mol)

O=C(C=CCO)CC(F)(F)F + F (hydrogen fluoride) → O=C(C=CCO)CF + FC(F)F (fluoroform); broken C-C in O=C(C=CCO)CC(F)(F)F 92.0, F-H in F (hydrogen fluoride) 136.3; formed C-F in O=C(C=CCO)CF 104.0, C-H in FC(F)F (fluoroform) 106.6; ΔH 228.3 - 210.6 = 17.7 kcal/mol

NCOC(=O)c1cccc(CN)c1 + OO (hydrogen peroxide) → NCOC(=O)O + NCc1cccc(O)c1; broken C-C in NCOC(=O)c1cccc(CN)c1 107.6, O-O in OO (hydrogen peroxide) 50.1; formed C-O in NCOC(=O)O 110.9, C-O in NCc1cccc(O)c1 111.8; ΔH 157.7 - 222.7 = -65.0 kcal/mol

O=NOCC(O)CS + O (water) → O=NOCC(O)(O)CS + [H][H] (hydrogen); broken C-H in O=NOCC(O)CS 93.1, O-H in O (water) 118.6; formed C-O in O=NOCC(O)(O)CS 100.3, H-H in [H][H] (hydrogen) 104.1; ΔH 211.7 - 204.4 = 7.3 kcal/mol

ONc1ncc[nH]1 + Br (hydrogen bromide) → ONc1ncc(Br)[nH]1 + [H][H] (hydrogen); broken C-H in ONc1ncc[nH]1 120.6, Br-H in Br (hydrogen bromide) 87.2; formed C-Br in ONc1ncc(Br)[nH]1 86.7, H-H in [H][H] (hydrogen) 104.1; ΔH 207.8 - 190.8 = 17.0 kcal/mol

C#Cc1nccc(OC)n1 + ClCl (chlorine) → Cl (hydrogen chloride) + C#Cc1ncc(Cl)c(OC)n1; broken H-C in C#Cc1nccc(OC)n1 116.1, Cl-Cl in ClCl (chlorine) 57.8; formed H-Cl in Cl (hydrogen chloride) 103.0, C-Cl in C#Cc1ncc(Cl)c(OC)n1 97.1; ΔH 173.9 - 200.1 = -26.2 kcal/mol